Conformers, calculated (gas phase, atoms numbered as in the SMILES, hydrogens last, from a machine-learned potential, ±0.1 kcal/mol):

COc1ccc(NC(=O)NF)cc1:

conformer: shape, relative energy (kcal/mol)
1: C1-O2-C3-C4 0°; C5-C6-N7-C8 145°; C6-N7-C8-O9 161°; N7-C8-N10-F11 -40°, 0.00
2: C1-O2-C3-C4 -179°; C5-C6-N7-C8 178°; C6-N7-C8-O9 -6°; N7-C8-N10-F11 178°, 0.46
3: C1-O2-C3-C4 0°; C5-C6-N7-C8 176°; C6-N7-C8-O9 -5°; N7-C8-N10-F11 179°, 0.76
4: C1-O2-C3-C4 180°; C5-C6-N7-C8 -118°; C6-N7-C8-O9 171°; N7-C8-N10-F11 163°, 0.89
5: C1-O2-C3-C4 0°; C5-C6-N7-C8 119°; C6-N7-C8-O9 -172°; N7-C8-N10-F11 -164°, 0.97

COc1ccc(NC(=O)NP(C)C)cc1:

1: C1-O2-C3-C4 180°; C5-C6-N7-C8 -179°; C6-N7-C8-O9 -2°; N7-C8-N10-P11 -1°; C8-N10-P11-C12 129°, 0.00
2: C1-O2-C3-C4 0°; C5-C6-N7-C8 -180°; C6-N7-C8-O9 0°; N7-C8-N10-P11 0°; C8-N10-P11-C12 -129°, 0.29
3: C1-O2-C3-C4 179°; C5-C6-N7-C8 170°; C6-N7-C8-O9 1°; N7-C8-N10-P11 -179°; C8-N10-P11-C12 50°, 1.66
4: C1-O2-C3-C4 0°; C5-C6-N7-C8 -169°; C6-N7-C8-O9 0°; N7-C8-N10-P11 179°; C8-N10-P11-C12 -51°, 1.96